Computed enthalpies of isomers (gas phase, 298.15 K)

C15H22N2O2 (±0.04 eV):

isomer: relative enthalpy (eV)
- N[C@H]1CCC[C@@H](CC[C@H](C(=O)O)c2cccnc2)C1: 0.000
- O=C(O)c1ccccc1NC[C@H]1CCCCNCC1: 0.459
- CCc1cc(CNC(=O)[C@H]2CCCN2)ccc1CO: 0.542
- CC[C@]12CCCC[C@@]1([C@@H](O)c1ccncn1)OCC2: 0.897
- C=C(C(N)=O)c1c(C)cc(N)c(C)c1C(C)(C)OC: 1.028
- N#C[C@H]1CC[C@H]1C(=O)O[C@@H]1CCC[C@@H]2CNCC[C@H]21: 1.116
- CN(C)c1cnccc1OC(=O)C1CCCCCC1: 1.181
- CC(C)(C)c1ccnc(C(=O)C[C@H]2C[C@@H]2CN)c1O: 1.221
- CO[C@](O)(/C=N/[C@H]1CCCNC1)c1ccccc1C: 1.614
- CC(=O)[C@H](c1ccccc1)[C@@H](C[C@@H]1CCCO1)NN: 2.029
- C=C[C@H]1CCc2c(OCC(C)C)cc(NO)nc2C1: 2.525
- C[C@H](c1cc[nH]c1)[C@]1(C[N+](=O)[O-])CC[C@H]2CCC[C@H]21: 3.366

C13H13N3O2 (±0.012 eV):

- CN(C)[C@H]1C(=O)NC(=O)[C@@H]1c1ccc(C#N)cc1: 0.000
- CN(C)[C@H]1C(=O)NC(=O)[C@H]1c1ccc(C#N)cc1: 0.084

C11H18N4O (±0.03 eV):

- CC[C@H]1CCCCC[C@@H]1C(=O)c1nn[nH]n1: 0.000
- c1nnn(CO[C@H]2CC[C@@H]3CCC[C@H]3C2)n1: 0.057
- C#CCC(C)(C)[C@H](C)OCCc1nnn[nH]1: 1.669

C8H11BrS2 (±0.02 eV):

- CS[C@H](Br)CCc1cccs1: 0.000
- CSCC[C@H](Br)c1cccs1: 0.045

C11H12O2S (±0.01 eV):

- COC(=O)[C@H]1C[C@H]1/C=C/c1cccs1: 0.000
- COC(=O)[C@H]1C[C@@H]1/C=C/c1cccs1: 0.004
- COC(=O)[C@H]1C[C@@H]1/C=C\c1cccs1: 0.009
- COC(=O)[C@H]1C[C@H]1/C=C\c1cccs1: 0.065

C13H25N3O5S (±0.04 eV):

- CO[C@]1(S(N)(=O)=O)CCC[C@](O)(NC(=O)C2CCNCC2)C1: 0.000
- CCN1C[C@H](O[C@H](N)S(C)(=O)=O)[C@@]2(C(N)=O)C[C@H](OC)[C@H]2C1: 1.524
- O=S(=O)(N[C@H]1CO1)[C@H]1CNCOC[C@@H]1CC[C@@H]1NCCCO1: 2.683

C13H21N3O2 (±0.03 eV):

- CCO[C@]1(C)CCCC[C@@H]1NC(=O)c1cc[nH]n1: 0.000
- CCc1nc(N)cnc1OC[C@H](C(C)=O)C(C)C: 0.031
- NCCCCOC(=O)c1cccc(CN)c1CN: 0.241
- CC(=O)COc1nc(C(C)(C)C)cnc1N(C)C: 0.600
- CN(c1nnc(CO)o1)[C@]12CCCC[C@H]1CCC2: 1.103
- C#C[C@H]1CC[C@@H](N(CN)C(N)=O)[C@@H]1OCC1CC1: 2.423

C11H18N3O3PS (±0.013 eV):

- CP(C)[C@H]1CC[C@H](O)[C@H](Oc2nnns2)[C@@H]2CO[C@@H]21: 0.000
- CP(C)[C@H]1CC[C@H](O)[C@@H](Oc2nnns2)[C@H]2CO[C@H]21: 0.067
- CP(C)[C@H]1CC[C@H](O)[C@@H](Oc2nnns2)[C@@H]2CO[C@H]21: 0.084
- CP(C)[C@H]1CC[C@H](O)[C@H](Oc2nnns2)[C@H]2CO[C@@H]21: 0.111